**Bond strengths (computed, gas phase, 298.15 K, from a machine-learned potential, ±1.9 kJ/mol)**

**C=CC(CF)N=C=O**

bond: radicals formed | bond dissociation enthalpy (kJ/mol)
- C-F: [CH2]C(C=C)N=C=O + fluorine atom, [F] | 477.4
- C-H: [CH]=CC(CF)N=C=O + hydrogen atom, [H] | 469.8
- C-H: C=[C]C(CF)N=C=O + hydrogen atom, [H] | 462.1
- C-H: C=CC([CH]F)N=C=O + hydrogen atom, [H] | 422.9
- C-C: vinyl radical, [CH]=C + O=C=N[CH]CF | 395.5
- C-H: C=C[C](CF)N=C=O + hydrogen atom, [H] | 334.5
- C-N: C=C[CH]CF + [N]=C=O | 326.0
- C-C: C=C[CH]N=C=O + [CH2]F | 304.4

**CC(=O)CC(=N)C(=O)O**

- O-H: CC(=O)CC(=N)C([O])=O + hydrogen atom, [H] | 467.4
- C-O: CC(=O)CC(=N)[C]=O + hydroxyl radical, [OH] | 464.4
- C-H: [CH2]C(=O)CC(=N)C(=O)O + hydrogen atom, [H] | 399.7
- N-H: CC(=O)CC(=[N])C(=O)O + hydrogen atom, [H] | 394.8
- C-C: CC(=O)C[C]=N + O=[C]O | 375.7
- C-C: [CH2]C(C)=O + N=[C]C(=O)O | 363.2
- C-H: CC(=O)[CH]C(=N)C(=O)O + hydrogen atom, [H] | 361.0
- C-C: methyl radical, [CH3] + N=C(C[C]=O)C(=O)O | 357.4
- C-C: acetyl radical, C[C]=O + [CH2]C(=N)C(=O)O | 309.7

**BrC1OC1C1CCC1**

- C-H: BrC1O[C]1C1CCC1 + hydrogen atom, [H] | 426.4
- C-H: Br[C]1OC1C1CCC1 + hydrogen atom, [H] | 424.0
- C-H: BrC1OC1C1[CH]CC1 + hydrogen atom, [H] | 423.0
- C-H: BrC1OC1C1C[CH]C1 + hydrogen atom, [H] | 422.1
- C-C: BrC1[CH]O1 + [CH]1CCC1 | 412.8
- C-H: BrC1OC1[C]1CCC1 + hydrogen atom, [H] | 403.8
- C-Br: bromine atom, [Br] + [CH]1OC1C1CCC1 | 313.1